# Reaction enthalpies from bond strengths (computed, gas phase, 298.15 K, bond dissociation enthalpies in kJ/mol, machine-learned potential, ±2 kJ/mol)

C=CC1CCCC(C(F)(F)F)O1 + O → C=CO + FC(F)(F)C1CCCCO1: ΔH 46.0 kJ/mol
  broken: C-C in C=CC1CCCC(C(F)(F)F)O1 413.4, O-H in O 496.4
  formed: C-O in C=CO 458.8, C-H in FC(F)(F)C1CCCCO1 405.0